## Vibrations of S[C@@H]1CCC[C@H]2CCC[C@@H]21, C9H16S (calculated, isolated molecules, harmonic)

Frequencies (harmonic, cm-1): 51, 116, 151, 190, 213, 249, 329, 350, 370, 446, 495, 546, 607, 628, 657, 768, 812, 856, 866, 880, 917, 926, 931, 969, 988, 1029, 1051, 1070, 1077, 1099, 1130, 1140, 1162, 1192, 1218, 1238, 1262, 1274, 1285, 1302, 1316, 1326, 1328, 1331, 1347, 1367, 1374, 1385, 1398, 1406, 1482, 1492, 1496, 1503, 1504, 1523, 2716, 2966, 2994, 3012, 3015, 3031, 3036, 3050, 3055, 3067, 3069, 3081, 3089, 3092, 3100, 3117
Zero-point energy: 615.5 kJ/mol
Entropy at 298.15 K (vibrations below 60 cm^-1 counted as 60): 404.2 J/(mol K)
Rotational constants (GHz): 1.552, 1.038, 0.737